Electron affinities of radicals (calculated, gas phase, 298.15 K, ±2 kJ/mol)

radical: anion; electron affinity (kJ/mol)
- [NH]NC1CC(Cl)C1N: [NH-]NC1CC(Cl)C1N; 55.7
- N[N]C1CC(Cl)C1N: N[N-]C1CC(Cl)C1N; 56.4
- [NH]C1C(Cl)CC1NN: [NH-]C1C(Cl)CC1NN; 156.5
- COC(=O)[CH]OCOc1ccccc1: COC(=O)[CH-]OCOc1ccccc1; 163.1
- N#C[CH]NS(=O)(=O)CC=O: N#C[CH-]NS(=O)(=O)CC=O; 229.6
- NNCOC1=CN=C[N]1: NNCOc1cnc[n-]1; 236.2
- N#CCNS(=O)(=O)[CH]C=O: N#CCNS(=O)(=O)[CH-]C=O; 342.1
- N#CC[N]S(=O)(=O)CC=O: N#CC[N-]S(=O)(=O)CC=O; 391.4